Computed geometry (gas phase, Å, at the energy minimum)

Nc1cc(CCCC[C@H]2CC[C@@H]3SCCCCC[C@H]3OCN2)c[nH]1, C19H33N3OS:

Rotational constants (GHz): 0.345, 0.153, 0.115

57
Nc1cc(CCCC[C@H]2CC[C@@H]3SCCCCC[C@H]3OCN2)c[nH]1
N -3.2846 -1.9302 0.1370
C -2.6093 -1.9037 1.3699
C -2.5932 -1.0146 2.4197
C -1.6798 -1.5188 3.3994
C -1.2464 -0.8633 4.6769
C -0.9208 0.6349 4.5479
C -0.1356 1.0195 3.2947
C 1.1823 0.2683 3.1079
C 1.6916 0.2832 1.6640
C 0.6464 -0.3771 0.7209
C -0.2602 0.5890 -0.0567
C 0.0369 0.6026 -1.5555
S -0.4554 -1.0178 -2.2486
C -1.3662 -0.5500 -3.7494
C -0.7211 0.4883 -4.6539
C 0.6401 0.1388 -5.2434
C 1.8236 0.0692 -4.2710
C 1.9114 1.2298 -3.2683
C 1.5160 0.9216 -1.8239
O 1.8626 2.0738 -1.0615
C 2.7322 1.8911 0.0603
N 2.1353 1.6308 1.3284
C -1.1861 -2.7006 2.9066
N -1.7649 -2.9297 1.6788
H -2.6608 -1.6882 -0.6275
H -4.0610 -1.2866 0.1398
H -3.1385 -0.0856 2.4579
H -2.0168 -0.9757 5.4436
H -0.3714 -1.3997 5.0495
H -1.8561 1.2000 4.5440
H -0.3796 0.9475 5.4442
H -0.7763 0.8310 2.4341
H 0.0470 2.0975 3.3189
H 1.9514 0.6783 3.7664
H 1.0384 -0.7776 3.3822
H 2.5922 -0.3371 1.6330
H 1.1724 -1.0234 0.0153
H 0.0336 -1.0465 1.3237
H -1.3058 0.3168 0.0855
H -0.1410 1.6062 0.3123
H -0.5856 1.3618 -2.0321
H -2.3595 -0.2080 -3.4563
H -1.4893 -1.4934 -4.2842
H -1.4183 0.6562 -5.4794
H -0.6604 1.4416 -4.1269
H 0.5661 -0.8094 -5.7826
H 0.8654 0.8999 -5.9948
H 2.7318 0.0638 -4.8759
H 1.8098 -0.8760 -3.7321
H 1.3357 2.0944 -3.6091
H 2.9446 1.5722 -3.2049
H 2.1158 0.0686 -1.4856
H 3.2696 2.8353 0.1239
H 3.4396 1.0852 -0.1582
H 1.4586 2.3386 1.5718
H -0.4634 -3.3816 3.3208
H -1.6432 -3.7411 1.1029

Nc1cc(CCCC[C@H]2CC[C@@H]3SCCCCC[C@@H]3OCN2)c[nH]1, C19H33N3OS:

Rotational constants (GHz): 0.394, 0.131, 0.108

57
Nc1cc(CCCC[C@H]2CC[C@@H]3SCCCCC[C@@H]3OCN2)c[nH]1
N -2.6300 2.0242 -1.1835
C -1.9078 2.8691 -0.3121
C -0.6251 3.3637 -0.3158
C -0.4324 4.0875 0.8996
C 0.8403 4.7438 1.3363
C 2.0036 3.7485 1.3694
C 1.8797 2.7065 2.4828
C 2.5189 1.3733 2.1038
C 1.5821 0.5393 1.2267
C 2.3396 -0.5846 0.5191
C 1.5481 -1.4114 -0.4967
C 0.4539 -2.2976 0.1250
S 0.6214 -4.0688 -0.2577
C 0.7649 -4.1857 -2.0692
C -0.4183 -4.8726 -2.7474
C -1.6474 -4.0097 -3.0125
C -2.2037 -3.2717 -1.7941
C -1.5045 -1.9290 -1.5072
C -0.9657 -1.7399 -0.0932
O -0.9855 -0.3331 0.1297
C -0.8359 0.1137 1.4808
N 0.4727 0.0520 2.0482
C -1.6116 4.0034 1.6002
N -2.5002 3.2701 0.8518
H -2.5181 2.3151 -2.1436
H -2.2776 1.0769 -1.0938
H 0.1006 3.1978 -1.0952
H 0.7028 5.1865 2.3258
H 1.0862 5.5625 0.6559
H 2.9496 4.2846 1.4731
H 2.0449 3.2453 0.3994
H 2.3277 3.1012 3.3967
H 0.8259 2.5234 2.7065
H 2.7544 0.7873 2.9959
H 3.4626 1.5504 1.5792
H 1.1404 1.1891 0.4651
H 3.1935 -0.1387 0.0032
H 2.7601 -1.2566 1.2771
H 2.2574 -2.0441 -1.0304
H 1.0988 -0.7394 -1.2309
H 0.6213 -2.3501 1.2010
H 0.9527 -3.1931 -2.4778
H 1.6654 -4.7739 -2.2404
H -0.7062 -5.7329 -2.1386
H -0.0692 -5.2735 -3.7026
H -2.4208 -4.6604 -3.4248
H -1.4183 -3.2787 -3.7938
H -3.2623 -3.0745 -1.9648
H -2.1482 -3.9228 -0.9212
H -2.2179 -1.1207 -1.6664
H -0.6975 -1.7558 -2.2221
H -1.6445 -2.2247 0.6205
H -1.1513 1.1539 1.4317
H -1.5166 -0.4487 2.1264
H 0.6829 -0.8418 2.4632
H -1.8841 4.4095 2.5584
H -3.4522 3.0556 1.0834